## Bond strengths (calculated, isolated molecules, 298.15 K, ±0.4 kcal/mol)

### NC=NN

{"bond": "C-N", "radicals_formed": "[NH2] + [CH]=NN", "bond_dissociation_enthalpy_kcal_per_mol": 99.2}
{"bond": "N-N", "radicals_formed": "[N]=CN + [NH2]", "bond_dissociation_enthalpy_kcal_per_mol": 65.6}
{"bond": "N-H", "radicals_formed": "[NH]C=NN + [H]", "bond_dissociation_enthalpy_kcal_per_mol": 82.0}
{"bond": "C-H", "radicals_formed": "N[C]=NN + [H]", "bond_dissociation_enthalpy_kcal_per_mol": 104.8}
{"bond": "N-H", "radicals_formed": "[NH]N=CN + [H]", "bond_dissociation_enthalpy_kcal_per_mol": 83.7}

### N#CC(O)C=CC(=O)O

{"bond": "C-C", "radicals_formed": "[C]#N + O=C(O)C=C[CH]O", "bond_dissociation_enthalpy_kcal_per_mol": 85.5}
{"bond": "C-O", "radicals_formed": "N#C[CH]C=CC(=O)O + [OH]", "bond_dissociation_enthalpy_kcal_per_mol": 71.5}
{"bond": "C-C", "radicals_formed": "N#C[CH]O + [CH]=CC(=O)O", "bond_dissociation_enthalpy_kcal_per_mol": 88.2}
{"bond": "C-C", "radicals_formed": "[CH]=CC(O)C#N + O=[C]O", "bond_dissociation_enthalpy_kcal_per_mol": 104.1}
{"bond": "C-O", "radicals_formed": "N#CC(O)C=C[C]=O + [OH]", "bond_dissociation_enthalpy_kcal_per_mol": 109.5}
{"bond": "C-H", "radicals_formed": "N#C[C](O)C=CC(=O)O + [H]", "bond_dissociation_enthalpy_kcal_per_mol": 67.1}
{"bond": "O-H", "radicals_formed": "N#CC([O])C=CC(=O)O + [H]", "bond_dissociation_enthalpy_kcal_per_mol": 108.7}
{"bond": "C-H", "radicals_formed": "N#CC(O)[C]=CC(=O)O + [H]", "bond_dissociation_enthalpy_kcal_per_mol": 109.1}
{"bond": "C-H", "radicals_formed": "N#CC(O)C=[C]C(=O)O + [H]", "bond_dissociation_enthalpy_kcal_per_mol": 111.6}
{"bond": "O-H", "radicals_formed": "N#CC(O)C=CC([O])=O + [H]", "bond_dissociation_enthalpy_kcal_per_mol": 110.7}

### N#CC1CCCC1

{"bond": "C-C", "radicals_formed": "[C]#N + [CH]1CCCC1", "bond_dissociation_enthalpy_kcal_per_mol": 117.8}
{"bond": "C-H", "radicals_formed": "N#C[C]1CCCC1 + [H]", "bond_dissociation_enthalpy_kcal_per_mol": 87.8}
{"bond": "C-H", "radicals_formed": "N#CC1[CH]CCC1 + [H]", "bond_dissociation_enthalpy_kcal_per_mol": 97.5}
{"bond": "C-H", "radicals_formed": "N#CC1C[CH]CC1 + [H]", "bond_dissociation_enthalpy_kcal_per_mol": 96.5}